Geometry (calculated, isolated molecules, Å, at the energy minimum)

28
C14H11N3
C -1.8318 -4.2889 0.4460
H -2.7736 -1.8418 0.4085
C 0.7731 1.2818 0.1795
H 2.6115 4.1321 0.3984
H 1.4042 2.7640 -1.2514
H -1.7721 -3.9390 -1.6212
C 1.4683 1.6853 2.4577
H -0.2323 -0.4178 -4.0409
C -2.5357 -2.1354 -0.6112
N 3.4117 4.2866 3.7792
C 0.7906 0.9147 1.5273
C 0.3369 0.4598 -2.1613
C -0.3978 -0.3909 -2.9715
H -2.0632 -3.9081 1.4319
H 0.2677 0.0194 1.8278
C 0.0601 0.4280 -0.7976
C 2.1073 3.2279 0.7059
C 2.1315 2.8437 2.0472
N -1.3308 -1.2134 -2.4955
C -1.5178 -1.1814 -1.1702
C -2.0146 -3.5435 -0.6419
H 1.4905 1.3977 3.4985
C 1.4320 2.4469 -0.2190
C 2.8382 3.6430 3.0059
N -0.8664 -0.4045 -0.3048
H -1.4521 -5.2979 0.3772
H -3.4350 -2.0667 -1.2254
H 1.0994 1.0983 -2.5789
SMILES: C=CCc1nccc(-c2ccc(C#N)cc2)n1